# Effects of one substituent, calculated (gas phase, 298.15 K, from a machine-learned potential, ±0.5 kcal/mol)

## Bond dissociation enthalpy

substituent,molecule,product,bond dissociation enthalpy (kcal/mol)
amino,NCSSCC(N)=O,NCS[S] + [CH2]C(N)=O,55.1
silyl,NC(=O)CSSC[SiH3],[CH2]C(N)=O + [SiH3]CS[S],55.4
H,CSSCC(N)=O,CS[S] + [CH2]C(N)=O,55.6
methoxymethyl,COCCSSCC(N)=O,COCCS[S] + [CH2]C(N)=O,55.8
fluoro,NC(=O)CSSCF,[CH2]C(N)=O + FCS[S],58.7
formyl,NC(=O)CSSCC=O,[CH2]C(N)=O + O=CCS[S],59.1

substituent,molecule,product,bond dissociation enthalpy (kcal/mol)
methylsulfonyl,COC(CBr)(OC)S(C)(=O)=O,COC([CH]Br)(OC)S(C)(=O)=O + [H],98.5
H,COC(CBr)OC,COC([CH]Br)OC + [H],99.3
benzyl,COC(CBr)(Cc1ccccc1)OC,COC([CH]Br)(Cc1ccccc1)OC + [H],99.5
aminomethyl,COC(CN)(CBr)OC,COC([CH]Br)(CN)OC + [H],99.6
propynyl,CC#CC(CBr)(OC)OC,CC#CC([CH]Br)(OC)OC + [H],99.6
nitro,COC(CBr)(OC)[N+](=O)[O-],COC([CH]Br)(OC)[N+](=O)[O-] + [H],99.9

## Deprotonation enthalpy

substituent,molecule,product,deprotonation enthalpy (kcal/mol)
carboxy,N#Cc1cccc(NCC(=O)O)c1,N#Cc1cccc([N-]CC(=O)O)c1,333.7
methylsulfonyl,CS(=O)(=O)CNc1cccc(C#N)c1,CS(=O)(=O)C[N-]c1cccc(C#N)c1,337.2
nitro,N#Cc1cccc(NC[N+](=O)[O-])c1,N#Cc1cccc([N-]C[N+](=O)[O-])c1,338.0
cyano,N#CCNc1cccc(C#N)c1,N#CC[N-]c1cccc(C#N)c1,338.8
carbamoyl,N#Cc1cccc(NCC(N)=O)c1,N#Cc1cccc([N-]CC(N)=O)c1,340.5
trifluoromethyl,N#Cc1cccc(NCC(F)(F)F)c1,N#Cc1cccc([N-]CC(F)(F)F)c1,340.8
hydroxymethyl,N#Cc1cccc(NCCO)c1,N#Cc1cccc([N-]CCO)c1,344.0
formyl,N#Cc1cccc(NCC=O)c1,N#Cc1cccc([N-]CC=O)c1,344.8
mercapto,N#Cc1cccc(NCS)c1,N#Cc1cccc([N-]CS)c1,345.3
methylthio,CSCNc1cccc(C#N)c1,CSC[N-]c1cccc(C#N)c1,345.5
fluoro,N#Cc1cccc(NCF)c1,N#Cc1cccc([N-]CF)c1,345.7
acetamido,CC(=O)NCNc1cccc(C#N)c1,CC(=O)NC[N-]c1cccc(C#N)c1,346.2
acetyl,CC(=O)CNc1cccc(C#N)c1,CC(=O)C[N-]c1cccc(C#N)c1,346.7
acetoxy,CC(=O)OCNc1cccc(C#N)c1,CC(=O)OC[N-]c1cccc(C#N)c1,346.9
hydroxy,N#Cc1cccc(NCO)c1,N#Cc1cccc([N-]CO)c1,347.5
ethynyl,C#CCNc1cccc(C#N)c1,C#CC[N-]c1cccc(C#N)c1,348.4
tert-butyl,CC(C)(C)CNc1cccc(C#N)c1,CC(C)(C)C[N-]c1cccc(C#N)c1,348.8
phenyl,N#Cc1cccc(NCc2ccccc2)c1,N#Cc1cccc([N-]Cc2ccccc2)c1,349.1
methoxy,COCNc1cccc(C#N)c1,COC[N-]c1cccc(C#N)c1,349.1
amino,N#Cc1cccc(NCN)c1,N#Cc1cccc([N-]CN)c1,349.3
aminomethyl,N#Cc1cccc(NCCN)c1,N#Cc1cccc([N-]CCN)c1,349.5
methoxycarbonyl,COC(=O)CNc1cccc(C#N)c1,COC(=O)C[N-]c1cccc(C#N)c1,349.7
dimethylamino,CN(C)CNc1cccc(C#N)c1,CN(C)C[N-]c1cccc(C#N)c1,350.0
benzyl,N#Cc1cccc(NCCc2ccccc2)c1,N#Cc1cccc([N-]CCc2ccccc2)c1,350.3
isopropyl,CC(C)CNc1cccc(C#N)c1,CC(C)C[N-]c1cccc(C#N)c1,350.4
cyclopropyl,N#Cc1cccc(NCC2CC2)c1,N#Cc1cccc([N-]CC2CC2)c1,350.6
ethyl,CCCNc1cccc(C#N)c1,CCC[N-]c1cccc(C#N)c1,351.0
vinyl,C=CCNc1cccc(C#N)c1,C=CC[N-]c1cccc(C#N)c1,351.0
methyl,CCNc1cccc(C#N)c1,CC[N-]c1cccc(C#N)c1,351.8
H,CNc1cccc(C#N)c1,C[N-]c1cccc(C#N)c1,352.7